Computed heats of reaction (gas phase, 298.15 K, from a machine-learned potential, ±0.7 kcal/mol)

reaction                                                                                                                  reaction enthalpy (kcal/mol)
CC(=O)NCC(C)(C)C(C)=O + ClCl (chlorine) -> CC(=O)C(C)(C)CNC(=O)CCl + Cl (hydrogen chloride)                               -26.7
CC(=O)NCC(C)(C)C(C)=O + CO (methanol) -> COC(C)(O)C(C)(C)CNC(C)=O                                                         -9.4
CC(=O)NCC(C)(C)C(C)=O + O (water) -> CC(=O)C(C)(C)CN + CC(=O)O (acetic acid)                                              7.5
CC(=O)NCC(C)(C)C(C)=O + [H][H] (hydrogen) -> CC(=O)NCC(C)(C)C(C)O                                                         -13.2
CC(=O)NCC(C)(C)C(C)=O + CN (methylamine) -> CN=C(C)C(C)(C)CNC(C)=O + O (water)                                            -0.7
CC(=O)NCC(C)(C)C(C)=O + ClCl (chlorine) -> CC(=O)NCC(C)(CCl)C(C)=O + Cl (hydrogen chloride)                               -27.7
CC(=O)NCC(C)(C)C(C)=O + C (methane) -> CC(=O)NCC(C)C + CC(C)=O (acetone)                                                  5.8
CC(=O)NCC(C)(C)C(C)=O + C#N (hydrogen cyanide) -> CC(=O)NCC(C)(C)C(C)(O)C#N                                               -10.1
C=CCC(=O)C=CCC#N + Br (hydrogen bromide) -> N#CCC=CC(=O)CCCBr                                                             -18.1
C=CCC(=O)C=CCC#N + C#N (hydrogen cyanide) -> C=CCC(O)(C#N)C=CCC#N                                                         -9.1
C=CCC(=O)C=CCC#N + NO (hydroxylamine) -> C=CCC(C=CCC#N)=NO + O (water)                                                    -12.1
C=CCC(=O)C=CCC#N + [H][H] (hydrogen) -> C=CCC(=O)CCCC#N                                                                   -30.1
C=CCC(=O)C=CCC#N + Cl (hydrogen chloride) -> CC(Cl)CC(=O)C=CCC#N                                                          -18.1
C=CCC(=O)C=CCC#N + CO (methanol) -> C=CCC(O)(C=CCC#N)OC                                                                   -8.9
C=CCC(=O)C=CCC#N + O (water) -> C=CCC(=O)C=CCC(N)=O                                                                       -19.5
C=CCC(=O)C=CCC#N + C=CC=C (1,3-butadiene) -> N#CCC=CC(=O)CC1CC=CCC1                                                       -40.6
OCCCCC(F)(F)F + ClCl (chlorine) -> OCCC(Cl)CC(F)(F)F + Cl (hydrogen chloride)                                             -29.0
OCCCCC(F)(F)F + ClCl (chlorine) -> OCC(Cl)CCC(F)(F)F + Cl (hydrogen chloride)                                             -32.1
OCCCCC(F)(F)F -> O=CCCCC(F)(F)F + [H][H] (hydrogen)                                                                       16.7
OCCCCC(F)(F)F -> C=CCCC(F)(F)F + O (water)                                                                                8.6
OCCCCC(F)(F)F + C (methane) -> CCCCC(F)(F)F + CO (methanol)                                                               5.5
OCCCCC(F)(F)F + C (methane) -> CCC(F)(F)F + CCCO (1-propanol)                                                             2.5
C#Cc1cccc2c(C(C)C)c(N(C)C)sc12 + [H][H] (hydrogen) -> C=Cc1cccc2c(C(C)C)c(N(C)C)sc12                                      -40.4
C#Cc1cccc2c(C(C)C)c(N(C)C)sc12 + O[N+](=O)[O-] (nitric acid) -> C#Cc1ccc([N+](=O)[O-])c2c(C(C)C)c(N(C)C)sc12 + O (water)  -24.0
C#Cc1cccc2c(C(C)C)c(N(C)C)sc12 + ClCl (chlorine) -> C#Cc1cccc2c(C(C)CCl)c(N(C)C)sc12 + Cl (hydrogen chloride)             -29.7
C#Cc1cccc2c(C(C)C)c(N(C)C)sc12 + O[N+](=O)[O-] (nitric acid) -> C#Cc1cc([N+](=O)[O-])cc2c(C(C)C)c(N(C)C)sc12 + O (water)  -31.0
C#Cc1cccc2c(C(C)C)c(N(C)C)sc12 + ClCl (chlorine) -> C#Cc1c(Cl)ccc2c(C(C)C)c(N(C)C)sc12 + Cl (hydrogen chloride)           -28.3
C#Cc1cccc2c(C(C)C)c(N(C)C)sc12 + ClCl (chlorine) -> C#Cc1cccc2c(C(C)(C)Cl)c(N(C)C)sc12 + Cl (hydrogen chloride)           -28.4
C#Cc1cccc2c(C(C)C)c(N(C)C)sc12 + C (methane) -> C#Cc1cccc2c(C)c(N(C)C)sc12 + CCC (propane)                                2.3
C#Cc1cccc2c(C(C)C)c(N(C)C)sc12 + ClCl (chlorine) -> C#Cc1cc(Cl)cc2c(C(C)C)c(N(C)C)sc12 + Cl (hydrogen chloride)           -29.1
CC(=O)NC1CC([N+](=O)[O-])OC1=O + C (methane) -> CC (ethane) + O=CNC1CC([N+](=O)[O-])OC1=O                                 9.4
CC(=O)NC1CC([N+](=O)[O-])OC1=O + ClCl (chlorine) -> O=C(CCl)NC1CC([N+](=O)[O-])OC1=O + Cl (hydrogen chloride)             -25.9
CC(=O)NC1CC([N+](=O)[O-])OC1=O + 3 [H][H] (hydrogen) -> CC(=O)NC1CC(N)OC1=O + 2 O (water)                                 -113.5
CC(=O)NC1CC([N+](=O)[O-])OC1=O + O (water) -> CC(=O)O (acetic acid) + NC1CC([N+](=O)[O-])OC1=O                            4.6
CC(=O)NC1CC([N+](=O)[O-])OC1=O + ClCl (chlorine) -> CC(=O)NC1(Cl)CC([N+](=O)[O-])OC1=O + Cl (hydrogen chloride)           -26.0